A relaxed molecule: calculated positions (Å); atoms in the order of the SMILES, hydrogens last

C=CCC=C=Cc1ccc(Cl)cc1:

atom  x (Å)   y (Å)   z (Å)
C1    -1.213  -0.968  -3.110
C2    -1.883  0.184   -3.080
C3    -2.455  0.831   -1.851
C4    -2.356  -0.021  -0.616
C5    -1.633  0.293   0.427
C6    -0.870  0.609   1.449
C7    0.548   0.240   1.569
C8    1.233   -0.402  0.533
C9    2.570   -0.739  0.666
C10   3.236   -0.433  1.848
Cl11  4.907   -0.857  2.019
C12   2.584   0.209   2.889
C13   1.241   0.542   2.742
H14   -1.030  -1.541  -2.212
H15   -0.828  -1.363  -4.038
H16   -2.039  0.726   -4.006
H17   -3.506  1.068   -2.040
H18   -1.953  1.783   -1.676
H19   -2.906  -0.957  -0.609
H20   -1.299  1.180   2.266
H21   0.711   -0.631  -0.386
H22   3.099   -1.234  -0.134
H23   3.117   0.442   3.798
H24   0.726   1.041   3.552